**Computed reaction thermochemistry (isolated molecules, 298.15 K, ±0.6 kcal/mol)**

reaction: type | ΔH (kcal/mol)
acetaldehyde (CC=O) + CCC=CCC=O ⇌ CC(=O)CC=CCC=O + methane (C): reverse of the exchange of groups with methane | -9.4